## Proton affinities, computed (gas phase, 298.15 K, machine-learned potential, ±0.5 kcal/mol)

### CCC(N)CC(C)C

ion formed,atom,proton affinity (kcal/mol)
CCC([NH3+])CC(C)C,N,224.8

### CCC(N)CC(N)=O

ion formed,atom,proton affinity (kcal/mol)
CCC([NH3+])CC(N)=O,N,232.0

### CCC(N)CC1CC1

ion formed,atom,proton affinity (kcal/mol)
CCC([NH3+])CC1CC1,N,226.5

### CCC(N)CCN

ion formed,atom,proton affinity (kcal/mol)
CCC([NH3+])CCN,N,236.8
CCC(N)CC[NH3+],N,235.6

### CCC(N)CF

ion formed,atom,proton affinity (kcal/mol)
CCC([NH3+])CF,N,217.9

### CCC(N)CNC(C)=O

ion formed,atom,proton affinity (kcal/mol)
CCC([NH3+])CNC(C)=O,N,234.3

### CCC(N)COC(C)=O

ion formed,atom,proton affinity (kcal/mol)
CCC([NH3+])COC(C)=O,N,228.4

### CCC(N)C[N+](=O)[O-]

ion formed,atom,proton affinity (kcal/mol)
CCC([NH3+])C[N+](=O)[O-],N,215.9